**Enthalpies of homolysis of C=CN1CCC(O)C1 (computed, isolated molecules, 298.15 K, ±0.02 eV)**

bond	radicals formed	enthalpy of homolysis (eV)
C-H	[CH]=CN1CCC(O)C1 + hydrogen atom ([H])	4.947
C-H	C=[C]N1CCC(O)C1 + hydrogen atom ([H])	4.657
O-H	C=CN1CCC([O])C1 + hydrogen atom ([H])	4.608
C-H	C=CN1C[CH]C(O)C1 + hydrogen atom ([H])	4.272
C-H	C=CN1CC[C](O)C1 + hydrogen atom ([H])	4.153
C-N	vinyl radical ([CH]=C) + OC1CC[N]C1	4.144
C-O	C=CN1C[CH]CC1 + hydroxyl radical ([OH])	4.100
C-H	C=CN1[CH]CC(O)C1 + hydrogen atom ([H])	3.884
C-H	C=CN1[CH]C(O)CC1 + hydrogen atom ([H])	3.836